**Calculated reaction enthalpies from bond strengths (isolated molecules, 298.15 K, bond dissociation enthalpies in kcal/mol, machine-learned potential, ±0.6 kcal/mol)**

COC(=O)C1CC(=O)N(C(=O)O)C1 + hydrogen chloride (Cl) -> O=C(O)Cl + COC(=O)C1CNC(=O)C1
Broken: C-N in COC(=O)C1CC(=O)N(C(=O)O)C1 106.3, Cl-H in hydrogen chloride (Cl) 103.0
Formed: C-Cl in O=C(O)Cl 84.1, N-H in COC(=O)C1CNC(=O)C1 107.8
ΔH = 209.3 - 191.9 = 17.4 kcal/mol